## Deprotonation enthalpies (computed, gas phase, 298.15 K, machine-learned potential, ±0.5 kcal/mol)

### C=CCNC=CCO

ion formed	atom	deprotonation enthalpy (kcal/mol)
C=CC[N-]C=CCO	N	359.2
C=CCNC=CC[O-]	O	365.7

### C=CCNC=CCOC

ion formed	atom	deprotonation enthalpy (kcal/mol)
C=CC[N-]C=CCOC	N	361.7

### C=CCNC=COC

ion formed	atom	deprotonation enthalpy (kcal/mol)
C=CC[N-]C=COC	N	371.3

### C=CCNC=CP(C)C

ion formed	atom	deprotonation enthalpy (kcal/mol)
C=CC[N-]C=CP(C)C	N	357.4

### C=CCNC=CS(C)=O

ion formed	atom	deprotonation enthalpy (kcal/mol)
C=CC[N-]C=CS(C)=O	N	349.1
C=CCNC=CS([CH2-])=O	C	372.9

### C=CCNC=C[SiH3]

ion formed	atom	deprotonation enthalpy (kcal/mol)
C=CC[N-]C=C[SiH3]	N	356.7